Calculated enthalpies of isomers (gas phase, 298.15 K)

**C16H32O3Si (±1.3 kJ/mol)**

isomer: enthalpy above the lowest of these (kJ/mol)
- C[Si](C)(C)OC[C@H](OCC1CCCCC1)[C@H]1CCCO1: 0.0
- C[Si](C)(C)OC[C@H](OCC1CCCCC1)[C@@H]1CCCO1: 4.0

**C5H7BrO2S (±0.8 kJ/mol)**

- CS[C@H]1C[C@H](Br)C(=O)O1: 0.0
- CS[C@H]1C[C@@H](Br)C(=O)O1: 5.2

**C10H18OS (±2 kJ/mol)**

- CC(C)(C)[C@H]1CCC(=O)[C@@H](S)C1: 0.0
- CO[C@H]1CC[C@@H]2SCCC[C@H]2C1: 27.1
- CCO[C@H]1C[C@H]2CCCS[C@@H]2C1: 41.5
- C1CC[C@H]2CCCS[C@@H]2COC1: 72.9

**C10H13N (±0.9 kJ/mol)**

- C#C[C@H](C=C)N/C=C\C1CC1: 0.0
- C#C[C@H](C=C)N/C=C/C1CC1: 2.7

**C6H7NO2 (±0.8 kJ/mol)**

- C#C[C@H]1N[C@@H]1CC(=O)O: 0.0
- C#C[C@H]1N[C@H]1CC(=O)O: 2.5

**C2H6BNO2S (±1.4 kJ/mol)**

- NC(=S)CB(O)O: 0.0
- N=C(S)CB(O)O: 33.6
- N=C(CS)B(O)O: 76.0
- CSBC[N+](=O)[O-]: 556.8

**C6H11F2NOS (±2 kJ/mol)**

- CSCC(=O)N(C)CC(F)F: 0.0
- CN(C)CSC(=O)CC(F)F: 36.2
- CO[C@@H]1[C@H](C(F)F)SC[C@H]1N: 51.8
- CO/C(CSC)=N/CC(F)F: 71.5
- CN(C)CC(=S)OCC(F)F: 115.8

**C12H8F3NO2 (±1.2 kJ/mol)**

- FC(F)(F)O/C(=N\c1ccco1)c1ccccc1: 0.0
- FC(F)(F)O/C(=N/c1ccco1)c1ccccc1: 2.6